Bond dissociation enthalpies of Sc1ccccc1 (computed, gas phase, 298.15 K, ±1.8 kJ/mol)

bond,radicals formed,bond dissociation enthalpy (kJ/mol)
C-S,[SH] + [c]1ccccc1,366
S-H,[S]c1ccccc1 + [H],336
C-H,Sc1[c]cccc1 + [H],472
C-H,Sc1c[c]ccc1 + [H],471
C-H,Sc1cc[c]cc1 + [H],474